# Conformers (computed, gas phase, atoms numbered as in the SMILES, hydrogens last, ±0.1 kcal/mol)

## C[Si](C)(C)CSC(=O)CC1CC1

conformer	shape	energy above the lowest (kcal/mol)
1	C1-Si2-C5-S6 56°; Si2-C5-S6-C7 -90°; C5-S6-C7-O8 -4°; S6-C7-C9-C10 -106°; C7-C9-C10-C11 153°	0.00
2	C1-Si2-C5-S6 -65°; Si2-C5-S6-C7 -92°; C5-S6-C7-O8 -4°; S6-C7-C9-C10 -111°; C7-C9-C10-C11 154°	0.02
3	C1-Si2-C5-S6 56°; Si2-C5-S6-C7 -90°; C5-S6-C7-O8 -5°; S6-C7-C9-C10 -87°; C7-C9-C10-C11 -144°	0.41
4	C1-Si2-C5-S6 64°; Si2-C5-S6-C7 93°; C5-S6-C7-O8 1°; S6-C7-C9-C10 -114°; C7-C9-C10-C11 84°	0.60
5	C1-Si2-C5-S6 -57°; Si2-C5-S6-C7 -169°; C5-S6-C7-O8 -1°; S6-C7-C9-C10 -109°; C7-C9-C10-C11 153°	1.11

## O=S(=O)(c1ccccn1)[C@H]1CC[C@H]2CCCO[C@H]2C1

conformer	shape	energy above the lowest (kcal/mol)
1	O1-S2-C4-C5 112°; O1-S2-C10-C11 176°; S2 on C10 equatorial; C14 on C13 axial; O17 on C18 equatorial; C12 on C13 equatorial; C19 on C18 axial	0.00
2	O1-S2-C4-C5 8°; O1-S2-C10-C11 63°; S2 on C10 equatorial; C14 on C13 axial; O17 on C18 equatorial; C12 on C13 equatorial; C19 on C18 axial	1.12
3	O1-S2-C4-C5 133°; O1-S2-C10-C11 -73°; S2 on C10 equatorial; C14 on C13 axial; O17 on C18 equatorial; C12 on C13 equatorial; C19 on C18 axial	1.64
4	O1-S2-C4-C5 -126°; O1-S2-C10-C11 81°; S2 on C10 axial; C14 on C13 equatorial; O17 on C18 axial; C12 on C13 axial; C19 on C18 equatorial	2.27

## O=S(=O)(c1ccccn1)[C@H]1CC[C@@H]2CCCO[C@H]2C1

conformer	shape	energy above the lowest (kcal/mol)
1	O1-S2-C4-C5 16°; O1-S2-C10-C11 -72°; S2 on C10 equatorial; C14 on C13 equatorial; O17 on C18 equatorial; C12 on C13 equatorial; C19 on C18 equatorial	0.00
2	O1-S2-C4-C5 111°; O1-S2-C10-C11 177°; S2 on C10 equatorial; C14 on C13 equatorial; O17 on C18 equatorial; C12 on C13 equatorial; C19 on C18 equatorial	0.40
3	O1-S2-C4-C5 121°; O1-S2-C10-C11 37°; S2 on C10 equatorial; C14 on C13 equatorial; O17 on C18 equatorial; C12 on C13 equatorial; C19 on C18 equatorial	1.27
4	O1-S2-C4-C5 131°; O1-S2-C10-C11 -76°; S2 on C10 equatorial; C14 on C13 equatorial; O17 on C18 equatorial; C12 on C13 equatorial; C19 on C18 equatorial	2.20

## Nc1cccc(S(=O)(=O)NCCl)c1

conformer	shape	energy above the lowest (kcal/mol)
1	H14-N1-C2-C3 -26°; C5-C6-S7-O8 166°; C6-S7-N10-C11 -73°; S7-N10-C11-Cl12 85°	0.00
2	H14-N1-C2-C3 -26°; C5-C6-S7-O8 152°; C6-S7-N10-C11 72°; S7-N10-C11-Cl12 -86°	0.12
3	H14-N1-C2-C3 -158°; C5-C6-S7-O8 -15°; C6-S7-N10-C11 -69°; S7-N10-C11-Cl12 87°	0.29
4	H14-N1-C2-C3 26°; C5-C6-S7-O8 -26°; C6-S7-N10-C11 65°; S7-N10-C11-Cl12 154°	3.04
5	H14-N1-C2-C3 159°; C5-C6-S7-O8 164°; C6-S7-N10-C11 -65°; S7-N10-C11-Cl12 -153°	3.36

## C#CC/C=C/CCl

conformer	shape	energy above the lowest (kcal/mol)
1	C2-C3-C4-C5 1°; C4-C5-C6-Cl7 -117°	0.00
2	C2-C3-C4-C5 0°; C4-C5-C6-Cl7 0°	0.34
3	C2-C3-C4-C5 122°; C4-C5-C6-Cl7 -119°	0.52
4	C2-C3-C4-C5 -123°; C4-C5-C6-Cl7 -117°	0.69
5	C2-C3-C4-C5 -122°; C4-C5-C6-Cl7 2°	1.38

## C#CC/C=C\CCl

conformer	shape	energy above the lowest (kcal/mol)
1	C2-C3-C4-C5 -118°; C4-C5-C6-Cl7 -109°	0.00
2	C2-C3-C4-C5 -129°; C4-C5-C6-Cl7 114°	0.29